# Reaction enthalpies from bond strengths, computed (isolated molecules, 298.15 K, bond dissociation enthalpies in kcal/mol, ±0.5 kcal/mol)

C=CCCCCC(C)C + N (ammonia) -> CC(C)N + C=CCCCC
Broken: C-C in C=CCCCCC(C)C 87.1, N-H in N (ammonia) 107.2
Formed: C-N in CC(C)N 85.9, C-H in C=CCCCC 101.4
ΔH = 194.3 - 187.3 = 7.0 kcal/mol

C=CCCCCC1CO1 + S (hydrogen sulfide) -> C=CCCCS + CC1CO1 (methyloxirane)
Broken: C-C in C=CCCCCC1CO1 87.2, S-H in S (hydrogen sulfide) 90.9
Formed: C-S in C=CCCCS 75.3, C-H in CC1CO1 (methyloxirane) 99.7
ΔH = 178.1 - 175.0 = 3.1 kcal/mol

C=CCCCCC=O + C (methane) -> C=CCCCCC(C)=O + [H][H] (hydrogen)
Broken: C-H in C=CCCCCC=O 89.2, C-H in C (methane) 104.7
Formed: C-C in C=CCCCCC(C)=O 84.5, H-H in [H][H] (hydrogen) 104.1
ΔH = 193.9 - 188.6 = 5.3 kcal/mol

C=CCCCCCC + ClCl (chlorine) -> C=CCCCCl + CCCCl
Broken: C-C in C=CCCCCCC 88.9, Cl-Cl in ClCl (chlorine) 57.8
Formed: C-Cl in C=CCCCCl 85.6, C-Cl in CCCCl 85.1
ΔH = 146.7 - 170.7 = -24.0 kcal/mol

C=CCCCCS + ClCl (chlorine) -> C=CCCCCl + SCCl
Broken: C-C in C=CCCCCS 83.2, Cl-Cl in ClCl (chlorine) 57.8
Formed: C-Cl in C=CCCCCl 85.6, C-Cl in SCCl 76.0
ΔH = 141.0 - 161.6 = -20.6 kcal/mol

C=CCCCO + C (methane) -> C=CC (propene) + CCCO (1-propanol)
Broken: C-C in C=CCCCO 100.8, C-H in C (methane) 104.7
Formed: C-C in C=CC (propene) 101.1, C-H in CCCO (1-propanol) 101.5
ΔH = 205.5 - 202.6 = 2.9 kcal/mol